**Geometry, calculated (gas phase, Å, at the energy minimum)**

O=C(Nc1ccnnn1)C1CCCC1, C9H12N4O:

26
O=C(Nc1ccnnn1)C1CCCC1
H 2.6774 -1.5252 -0.2479
H -0.8062 2.9704 1.4340
C -1.4354 1.2838 2.6249
N 1.1348 -1.2474 -3.2239
H 4.0072 -3.1016 -1.7281
C -0.6988 1.1334 0.3027
H -3.2826 0.1378 2.2773
O 1.2942 -0.1233 0.8034
H -3.2159 1.7137 1.4873
C 1.4025 -1.0401 -1.9268
C 3.1655 -2.5368 -2.1029
C 2.4534 -1.6847 -1.2880
C -0.5029 1.9372 1.6036
H -0.8780 1.8011 -0.5414
C -2.6228 0.8432 1.7755
N 2.8815 -2.7347 -3.3962
N 0.5307 -0.1420 -1.3417
H 0.5374 1.9339 1.9195
H -1.7071 1.9543 3.4381
H -2.5960 0.1824 -0.3271
H -0.1701 0.2092 -1.9754
H -0.9495 0.4071 3.0568
H -1.6254 -0.7800 0.7814
C 0.4864 0.2534 -0.0202
C -1.9482 0.2361 0.5459
N 1.8679 -2.0814 -3.9307

Rotational constants (GHz): 2.282, 0.310, 0.291

CSc1nc(/C(=N/O)N(C)C)no1, C6H10N4O2S:

23
CSc1nc(/C(=N/O)N(C)C)no1
C 1.8719 -3.0867 2.7841
N -1.2172 -0.8899 -0.1536
N -0.4992 1.6953 -1.2409
H -1.5473 2.6084 0.3226
H 1.8065 -2.1657 3.3534
O -1.2184 -2.1091 0.5423
C -0.6998 1.0575 -2.5432
H 0.2634 0.7486 -2.9436
H 2.1842 -3.9069 3.4248
C -1.7557 2.1452 -0.6394
H -1.1368 1.7900 -3.2199
S 0.2452 -3.5526 2.1641
H 2.5662 -2.9662 1.9594
C 0.3274 0.9516 -0.3587
H -2.4640 1.3256 -0.4987
H -1.3595 0.1891 -2.4813
H -2.2003 2.8929 -1.2941
C -0.0681 -0.3564 0.1714
H 0.9979 2.8498 -1.0727
N 0.7037 -1.1120 1.0257
O 1.7789 2.6296 -0.5166
C -0.0527 -2.1494 1.2034
N 1.4736 1.4113 0.0116

Rotational constants (GHz): 1.476, 0.382, 0.324

C[S@@](=O)/C=C/c1cccc(B(O)O)c1, C9H11BO3S:

25
C[S@@](=O)/C=C/c1cccc(B(O)O)c1
C -1.1669 0.4971 4.3872
C -1.1520 -0.3095 -2.7591
H -2.1536 -1.1116 1.0583
H 0.5930 -0.3065 2.1655
H 4.2572 1.0786 -1.3671
B 2.5548 0.6941 -2.2017
C -1.5526 -0.5843 -1.4574
C -1.1326 -0.7540 0.9615
H -0.1364 0.8374 4.4740
H -1.8541 -0.4161 -3.5738
H -1.6105 0.3866 5.3734
H 2.4554 0.9057 -4.1469
C 0.6487 -0.0406 -0.6654
S -1.1978 -1.1292 3.6169
O 3.3745 0.7962 -1.1196
C -0.4382 -0.6292 2.0948
C 0.1515 0.0988 -3.0076
H 1.3630 0.0637 0.1402
H 0.4404 0.3054 -4.0316
O 3.0785 0.9953 -3.4267
O -2.6168 -1.4346 3.3265
H -2.5668 -0.9048 -1.2579
H -1.7558 1.1737 3.7721
C 1.0757 0.2399 -1.9641
C -0.6585 -0.4522 -0.3919

Rotational constants (GHz): 1.216, 0.253, 0.215

C[S@@](=O)/C=C\c1cccc(B(O)O)c1, C9H11BO3S:

25
C[S@@](=O)/C=C\c1cccc(B(O)O)c1
H 0.3479 -2.3544 -1.1535
H -1.6215 -2.0951 2.0310
C -0.0253 2.3345 0.2091
C 1.4122 0.9457 1.7107
B -0.2812 -1.0702 -2.5248
O 0.9644 -2.4380 0.8877
S 0.6912 -1.7958 2.2067
H -1.2293 -0.7195 3.0998
H 1.9267 1.8057 2.1295
C 1.5109 -0.2002 2.4071
O 0.0653 -2.3055 -2.0762
H -1.3465 3.3582 -1.1307
H 0.0041 3.1468 0.9240
C -0.7935 2.4480 -0.9452
O -0.7918 -0.9426 -3.7821
H -1.1496 -0.5269 1.3172
H -1.4973 1.4748 -2.7267
C 0.6480 0.1388 -0.4909
H 2.1253 -0.2181 3.2987
H 1.2462 -0.7399 -0.3094
C -0.8726 1.3893 -1.8477
C 0.6825 1.1555 0.4593
H -0.8568 -1.7949 -4.2182
C -0.1529 0.2102 -1.6278
C -1.0064 -1.2065 2.1526

Rotational constants (GHz): 0.835, 0.503, 0.352